Calculated geometry and vibrations (isolated molecules, Å, at the energy minimum)

N=C(CCN)C(F)F, C4H8F2N2

16
N=C(CCN)C(F)F
N 1.4106 -0.9800 0.5423
C 0.1463 -0.8715 0.5012
C -0.6789 0.2444 -0.0915
C 0.0424 1.0869 -1.1301
N 1.1545 1.8240 -0.5264
C -0.6328 -2.0001 1.1253
F -1.4019 -2.6099 0.1819
F -1.4887 -1.5071 2.0621
H 1.8388 -0.1517 0.1244
H -1.0344 0.8782 0.7263
H -1.5730 -0.1927 -0.5385
H -0.6906 1.7362 -1.6180
H 0.4556 0.4321 -1.8986
H 0.8070 2.4633 0.1771
H 1.6261 2.3853 -1.2224
H 0.0190 -2.7375 1.5849

Vibrational wavenumbers, cm⁻¹: 44, 69, 161, 189, 225, 261, 296, 398, 441, 548, 616, 685, 775, 846, 904, 965, 1011, 1051, 1099, 1105, 1117, 1174, 1176, 1295, 1315, 1357, 1379, 1384, 1433, 1461, 1472, 1525, 1660, 1718, 3008, 3034, 3074, 3090, 3143, 3422, 3502, 3589
Zero-point energy: 81.5 kcal/mol
Entropy at 298.15 K (vibrations below 60 cm^-1 counted as 60): 384.0 J/(mol K)
Rotational constants (GHz): 3.895, 1.103, 1.058

N=C(CCO)CC1CCC1, C8H15NO

25
N=C(CCO)CC1CCC1
N -1.7889 1.2348 -0.9130
C -1.1461 0.1531 -0.6933
C -0.4903 -0.5535 -1.8516
C -0.9350 -0.0420 -3.2119
O -0.5569 1.2999 -3.4299
C -0.9643 -0.4615 0.6703
C 0.4987 -0.5373 1.0757
C 1.2982 0.7783 1.2086
C 2.0247 0.1526 2.4197
C 0.8482 -0.8393 2.5500
H -2.1757 1.6069 -0.0480
H -0.6929 -1.6256 -1.7693
H 0.5929 -0.4339 -1.7586
H -2.0187 -0.1611 -3.3067
H -0.4622 -0.6324 -3.9950
H -1.0218 1.7967 -2.7448
H -1.3962 -1.4666 0.6702
H -1.5121 0.1346 1.4046
H 1.0389 -1.2287 0.4264
H 0.6431 1.5937 1.5202
H 1.8920 1.1072 0.3585
H 2.2466 0.7943 3.2684
H 2.9359 -0.3565 2.1102
H 0.0770 -0.4450 3.2129
H 1.0646 -1.8688 2.8262

Vibrational wavenumbers, cm⁻¹: 34, 40, 82, 120, 165, 193, 268, 284, 373, 402, 449, 491, 620, 624, 663, 751, 791, 797, 834, 902, 919, 928, 938, 972, 973, 989, 1061, 1067, 1088, 1111, 1132, 1149, 1200, 1216, 1225, 1258, 1259, 1265, 1274, 1277, 1296, 1326, 1331, 1392, 1404, 1435, 1453, 1466, 1479, 1484, 1492, 1511, 1518, 1691, 3015, 3018, 3025, 3049, 3052, 3057, 3068, 3071, 3074, 3098, 3115, 3117, 3135, 3458, 3731
Zero-point energy: 140.9 kcal/mol
Entropy at 298.15 K (vibrations below 60 cm^-1 counted as 60): 425.8 J/(mol K)
Rotational constants (GHz): 2.845, 0.618, 0.597